Bond strengths (calculated, isolated molecules, 298.15 K, ±2 kJ/mol)

O=C1CCC(CO)CC1

| bond | radicals formed | bond dissociation enthalpy (kJ/mol) |
| --- | --- | --- |
| O-H | [O]CC1CCC(=O)CC1 + [H] | 438.8 |
| C-H | O=C1C[CH]C(CO)CC1 + [H] | 414.0 |
| C-H | O=C1CC[C](CO)CC1 + [H] | 413.2 |
| C-H | O=C1CCC([CH]O)CC1 + [H] | 398.7 |
| C-O | [CH2]C1CCC(=O)CC1 + [OH] | 394.7 |
| C-H | O=C1[CH]CC(CO)CC1 + [H] | 382.6 |
| C-C | O=C1CC[CH]CC1 + [CH2]O | 360.6 |

O=C1CCC(CO)CC1Br

| bond | radicals formed | bond dissociation enthalpy (kJ/mol) |
| --- | --- | --- |
| O-H | [O]CC1CCC(=O)C(Br)C1 + [H] | 438.9 |
| C-H | O=C1C[CH]C(CO)CC1Br + [H] | 414.6 |
| C-H | O=C1CC[C](CO)CC1Br + [H] | 407.3 |
| C-H | O=C1CCC(CO)[CH]C1Br + [H] | 399.8 |
| C-H | O=C1CCC([CH]O)CC1Br + [H] | 399.4 |
| C-O | [CH2]C1CCC(=O)C(Br)C1 + [OH] | 395.4 |
| C-H | O=C1[CH]CC(CO)CC1Br + [H] | 382.9 |
| C-H | O=C1CCC(CO)C[C]1Br + [H] | 374.5 |
| C-C | O=C1CC[CH]CC1Br + [CH2]O | 362.5 |
| C-Br | O=C1[CH]CC(CO)CC1 + [Br] | 258.1 |

O=C1CCC(CO)CC1C(F)(F)F

| bond | radicals formed | bond dissociation enthalpy (kJ/mol) |
| --- | --- | --- |
| C-F | O=C1CCC(CO)CC1[C](F)F + [F] | 529.2 |
| O-H | [O]CC1CCC(=O)C(C(F)(F)F)C1 + [H] | 440.1 |
| C-H | O=C1CCC(CO)[CH]C1C(F)(F)F + [H] | 417.1 |
| C-H | O=C1C[CH]C(CO)CC1C(F)(F)F + [H] | 415.8 |
| C-H | O=C1CC[C](CO)CC1C(F)(F)F + [H] | 413.2 |
| C-H | O=C1CCC([CH]O)CC1C(F)(F)F + [H] | 398.6 |
| C-O | [CH2]C1CCC(=O)C(C(F)(F)F)C1 + [OH] | 395.5 |
| C-H | O=C1CCC(CO)C[C]1C(F)(F)F + [H] | 392.1 |
| C-H | O=C1[CH]CC(CO)CC1C(F)(F)F + [H] | 384.0 |
| C-C | O=C1[CH]CC(CO)CC1 + F[C](F)F | 371.2 |
| C-C | O=C1CC[CH]CC1C(F)(F)F + [CH2]O | 361.2 |

O=C1CCC(CO)CC1CO

| bond | radicals formed | bond dissociation enthalpy (kJ/mol) |
| --- | --- | --- |
| O-H | [O]CC1CC(CO)CCC1=O + [H] | 449.6 |
| O-H | [O]CC1CCC(=O)C(CO)C1 + [H] | 439.4 |
| C-H | O=C1C[CH]C(CO)CC1CO + [H] | 415.7 |
| C-H | O=C1CCC(CO)[CH]C1CO + [H] | 415.7 |
| C-H | O=C1CC[C](CO)CC1CO + [H] | 411.4 |
| C-O | [CH2]C1CC(CO)CCC1=O + [OH] | 407.6 |
| C-H | O=C1CCC([CH]O)CC1CO + [H] | 399.6 |
| C-H | O=C1CCC(CO)CC1[CH]O + [H] | 397.2 |
| C-O | [CH2]C1CCC(=O)C(CO)C1 + [OH] | 396.1 |
| C-H | O=C1[CH]CC(CO)CC1CO + [H] | 386.3 |
| C-H | O=C1CCC(CO)C[C]1CO + [H] | 379.1 |
| C-C | O=C1CC[CH]CC1CO + [CH2]O | 360.8 |
| C-C | O=C1[CH]CC(CO)CC1 + [CH2]O | 337.3 |

O=C1CCC(CO)CC1Cc1ccccc1

| bond | radicals formed | bond dissociation enthalpy (kJ/mol) |
| --- | --- | --- |
| C-H | O=C1CCC(CO)CC1Cc1cc[c]cc1 + [H] | 473.7 |
| C-H | O=C1CCC(CO)CC1Cc1c[c]ccc1 + [H] | 471.9 |
| C-H | O=C1CCC(CO)CC1Cc1[c]cccc1 + [H] | 469.9 |
| O-H | [O]CC1CCC(=O)C(Cc2ccccc2)C1 + [H] | 438.4 |
| C-C | [CH2]C1CC(CO)CCC1=O + [c]1ccccc1 | 436.6 |
| C-H | O=C1CCC(CO)[CH]C1Cc1ccccc1 + [H] | 416.3 |
| C-H | O=C1C[CH]C(CO)CC1Cc1ccccc1 + [H] | 415.3 |
| C-H | O=C1CC[C](CO)CC1Cc1ccccc1 + [H] | 410.5 |
| C-H | O=C1CCC([CH]O)CC1Cc1ccccc1 + [H] | 398.5 |
| C-O | [CH2]C1CCC(=O)C(Cc2ccccc2)C1 + [OH] | 395.0 |
| C-H | O=C1[CH]CC(CO)CC1Cc1ccccc1 + [H] | 384.1 |
| C-H | O=C1CCC(CO)CC1[CH]c1ccccc1 + [H] | 374.6 |
| C-H | O=C1CCC(CO)C[C]1Cc1ccccc1 + [H] | 367.7 |
| C-C | O=C1CC[CH]CC1Cc1ccccc1 + [CH2]O | 360.8 |
| C-C | O=C1[CH]CC(CO)CC1 + [CH2]c1ccccc1 | 292.3 |

O=C1CCC(CO)CC1Cl

| bond | radicals formed | bond dissociation enthalpy (kJ/mol) |
| --- | --- | --- |
| O-H | [O]CC1CCC(=O)C(Cl)C1 + [H] | 438.9 |
| C-H | O=C1C[CH]C(CO)CC1Cl + [H] | 415.5 |
| C-H | O=C1CC[C](CO)CC1Cl + [H] | 414.7 |
| C-H | O=C1CCC(CO)[CH]C1Cl + [H] | 411.1 |
| C-H | O=C1CCC([CH]O)CC1Cl + [H] | 399.4 |
| C-O | [CH2]C1CCC(=O)C(Cl)C1 + [OH] | 395.4 |
| C-H | O=C1[CH]CC(CO)CC1Cl + [H] | 383.3 |
| C-H | O=C1CCC(CO)C[C]1Cl + [H] | 368.4 |
| C-C | O=C1CC[CH]CC1Cl + [CH2]O | 362.3 |
| C-Cl | O=C1[CH]CC(CO)CC1 + [Cl] | 314.3 |

O=C1CCC(CO)CC1O

| bond | radicals formed | bond dissociation enthalpy (kJ/mol) |
| --- | --- | --- |
| O-H | [O]C1CC(CO)CCC1=O + [H] | 449.1 |
| O-H | [O]CC1CCC(=O)C(O)C1 + [H] | 439.4 |
| C-H | O=C1CCC(CO)[CH]C1O + [H] | 418.6 |
| C-H | O=C1C[CH]C(CO)CC1O + [H] | 415.7 |
| C-H | O=C1CC[C](CO)CC1O + [H] | 411.9 |
| C-H | O=C1CCC([CH]O)CC1O + [H] | 398.8 |
| C-O | [CH2]C1CCC(=O)C(O)C1 + [OH] | 397.0 |
| C-H | O=C1[CH]CC(CO)CC1O + [H] | 388.6 |
| C-O | O=C1[CH]CC(CO)CC1 + [OH] | 376.8 |
| C-C | O=C1CC[CH]CC1O + [CH2]O | 360.5 |
| C-H | O=C1CCC(CO)C[C]1O + [H] | 328.3 |

O=C1CCC(CO)CC1S

| bond | radicals formed | bond dissociation enthalpy (kJ/mol) |
| --- | --- | --- |
| O-H | [O]CC1CCC(=O)C(S)C1 + [H] | 439.7 |
| C-H | O=C1C[CH]C(CO)CC1S + [H] | 415.2 |
| C-H | O=C1CC[C](CO)CC1S + [H] | 411.4 |
| C-H | O=C1CCC(CO)[CH]C1S + [H] | 411.3 |
| C-H | O=C1CCC([CH]O)CC1S + [H] | 398.9 |
| C-O | [CH2]C1CCC(=O)C(S)C1 + [OH] | 396.0 |
| C-H | O=C1[CH]CC(CO)CC1S + [H] | 383.9 |
| S-H | O=C1CCC(CO)CC1[S] + [H] | 367.6 |
| C-C | O=C1CC[CH]CC1S + [CH2]O | 360.6 |
| C-H | O=C1CCC(CO)C[C]1S + [H] | 332.6 |
| C-S | O=C1[CH]CC(CO)CC1 + [SH] | 276.2 |